**Geometry and vibrations, calculated (gas phase, Å, at the energy minimum)**

COC(=O)[C@@H](O)/C=C/S(C)(=O)=O, C6H10O5S

Vibrational wavenumbers, cm⁻¹: 29, 50, 56, 100, 141, 143, 166, 202, 211, 233, 281, 318, 346, 370, 402, 422, 450, 510, 526, 604, 680, 747, 800, 825, 856, 930, 975, 980, 989, 1008, 1033, 1169, 1177, 1186, 1216, 1224, 1249, 1303, 1312, 1352, 1362, 1377, 1436, 1461, 1463, 1484, 1499, 1507, 1691, 1796, 3016, 3061, 3074, 3160, 3166, 3178, 3191, 3194, 3213, 3732
Zero-point energy: 440 kJ/mol
Entropy at 298.15 K (vibrations below 60 cm^-1 counted as 60): 485.0 J/(mol K)
Rotational constants (GHz): 1.562, 0.389, 0.350

22
COC(=O)[C@@H](O)/C=C/S(C)(=O)=O
C -1.02 -0.26 1.14
O 2.11 -1.33 -2.52
H 3.18 -2.79 -0.39
H 0.73 0.89 0.40
H -2.85 2.55 -1.08
H 4.43 -1.64 -0.96
H 0.42 -2.07 -0.36
H -2.25 3.81 0.04
O -1.47 -1.58 1.13
H 3.64 -1.38 0.63
H -2.34 -1.57 0.71
C 3.51 -1.76 -0.38
O -3.12 0.21 0.09
S 2.30 -0.77 -1.21
H -3.63 2.77 0.49
C 0.84 -1.08 -0.29
O -1.74 1.92 0.55
O 2.66 0.60 -1.05
C -2.69 2.82 -0.04
C 0.27 -0.09 0.39
C -2.09 0.65 0.53
H -0.86 0.08 2.17

COC(=O)[C@@H](O)/C=C/c1ccc([N+](=O)[O-])cc1, C11H11NO5

Vibrational wavenumbers, cm⁻¹: 12, 36, 44, 54, 60, 103, 140, 157, 161, 187, 206, 247, 293, 327, 366, 381, 404, 416, 430, 478, 503, 534, 587, 642, 662, 694, 721, 752, 792, 842, 846, 854, 879, 890, 934, 983, 984, 996, 1007, 1032, 1035, 1121, 1134, 1172, 1186, 1201, 1220, 1227, 1250, 1292, 1306, 1323, 1341, 1350, 1361, 1385, 1437, 1445, 1484, 1498, 1508, 1535, 1581, 1646, 1650, 1707, 1792, 3013, 3072, 3158, 3178, 3182, 3190, 3191, 3200, 3235, 3235, 3738
Zero-point energy: 558 kJ/mol
Entropy at 298.15 K (vibrations below 60 cm^-1 counted as 60): 542.2 J/(mol K)
Rotational constants (GHz): 1.262, 0.158, 0.144

28
COC(=O)[C@@H](O)/C=C/c1ccc([N+](=O)[O-])cc1
C 2.58 -2.66 0.81
H -3.39 4.51 -0.55
C -3.29 3.58 0.00
H -1.36 0.22 -0.79
C 2.29 -1.52 0.08
O 0.90 -5.01 2.87
C 0.76 0.21 -0.78
H -1.03 -1.25 0.73
C -0.02 -1.65 0.74
O -2.56 2.61 -0.77
C -0.61 1.94 -1.94
C 0.25 -2.79 1.47
H 0.68 3.34 -2.01
O 0.61 2.46 -2.39
O -0.86 4.07 -0.88
C 0.99 -1.00 0.02
H 1.63 0.72 -1.16
H -4.26 3.13 0.19
C -1.35 3.00 -1.14
C 1.54 -3.28 1.50
O 2.98 -4.90 2.28
C -0.44 0.70 -1.10
H -0.53 -3.30 2.03
H 3.57 -3.07 0.86
N 1.83 -4.49 2.27
H 3.08 -1.02 -0.46
H -1.25 1.69 -2.80
H -2.77 3.77 0.94

COC(=O)[C@@H](O)/C=C/c1ccco1, C9H10O4

Vibrational wavenumbers, cm⁻¹: 32, 37, 49, 102, 108, 139, 155, 216, 263, 301, 314, 366, 375, 401, 460, 550, 605, 676, 690, 750, 762, 784, 815, 860, 880, 899, 935, 952, 982, 1021, 1032, 1097, 1116, 1134, 1186, 1188, 1216, 1223, 1248, 1269, 1299, 1308, 1327, 1366, 1428, 1442, 1484, 1498, 1508, 1532, 1608, 1714, 1786, 3056, 3071, 3155, 3171, 3177, 3188, 3259, 3270, 3294, 3742
Zero-point energy: 472 kJ/mol
Entropy at 298.15 K (vibrations below 60 cm^-1 counted as 60): 473.9 J/(mol K)
Rotational constants (GHz): 1.635, 0.349, 0.321

23
COC(=O)[C@@H](O)/C=C/c1ccco1
C -2.12 -0.42 -0.31
H -4.79 -1.93 -1.45
H 3.65 -2.06 0.79
H 1.88 3.04 0.54
H -0.04 1.24 -0.90
H 3.81 -0.95 -0.60
H -1.11 -0.22 1.57
C -3.20 -0.66 -2.19
C -3.90 -1.37 -1.27
O 1.06 2.82 1.00
H -3.34 -0.48 -3.24
C 3.70 -1.03 0.48
C 2.34 0.86 0.62
O 2.46 -0.44 0.90
C -1.06 0.09 0.54
H 0.79 1.09 2.06
C -3.19 -1.22 -0.04
H -3.44 -1.63 0.92
O 3.19 1.52 0.08
O -2.11 -0.07 -1.63
C 0.99 1.42 1.04
C -0.08 0.91 0.12
H 4.53 -0.52 0.96

COC(=O)[C@@H](O)/C=C\c1ccncc1, C10H11NO3

Vibrational wavenumbers, cm⁻¹: 27, 40, 63, 78, 126, 145, 156, 212, 219, 286, 346, 365, 389, 404, 433, 464, 490, 597, 626, 676, 688, 750, 771, 801, 818, 862, 902, 950, 987, 993, 1007, 1010, 1022, 1068, 1094, 1112, 1135, 1186, 1217, 1222, 1231, 1245, 1272, 1283, 1309, 1336, 1365, 1424, 1440, 1460, 1485, 1498, 1508, 1532, 1595, 1644, 1698, 1787, 3031, 3070, 3154, 3155, 3172, 3176, 3176, 3189, 3192, 3200, 3729
Zero-point energy: 521 kJ/mol
Entropy at 298.15 K (vibrations below 60 cm^-1 counted as 60): 482.3 J/(mol K)
Rotational constants (GHz): 1.430, 0.339, 0.315

25
COC(=O)[C@@H](O)/C=C\c1ccncc1
C 0.35 -1.70 -1.52
H -0.83 0.34 -0.46
H -0.75 -3.02 -2.81
C 1.16 0.89 0.02
C 1.03 -1.59 -0.31
N -0.15 -4.02 -1.12
O -1.27 3.34 -0.33
H 1.75 1.73 0.37
H 0.27 -0.85 -2.19
H -1.08 4.04 2.18
H -1.60 2.75 3.30
H 2.64 -0.45 0.61
C 1.13 -2.74 0.47
C 0.52 -3.91 0.04
C -0.86 2.34 0.21
H -0.53 2.43 -2.00
C -0.18 1.21 -0.56
C -1.62 3.10 2.27
H 1.65 -2.72 1.41
H 0.57 -4.81 0.64
C -0.22 -2.92 -1.87
H -2.64 3.23 1.92
O -0.95 2.08 1.51
O -0.07 1.58 -1.91
C 1.67 -0.34 0.14

COC(=O)/C=C\[C@@H](O)CC#N, C7H9NO3

Vibrational wavenumbers, cm⁻¹: 30, 69, 89, 130, 148, 162, 171, 241, 301, 326, 358, 374, 420, 471, 524, 606, 620, 718, 763, 837, 848, 936, 955, 1002, 1039, 1048, 1077, 1119, 1186, 1198, 1220, 1243, 1280, 1290, 1347, 1364, 1430, 1453, 1479, 1486, 1498, 1507, 1692, 1751, 2300, 3028, 3070, 3074, 3131, 3154, 3157, 3188, 3211, 3728
Zero-point energy: 412 kJ/mol
Entropy at 298.15 K (vibrations below 60 cm^-1 counted as 60): 444.5 J/(mol K)
Rotational constants (GHz): 2.455, 0.518, 0.465

20
COC(=O)/C=C\[C@@H](O)CC#N
H -1.27 1.41 0.35
O -1.58 1.33 -0.56
C -1.54 -1.49 -2.88
H -1.42 -0.71 -0.27
C 0.36 0.02 -1.20
O 2.04 0.05 1.95
O -0.13 0.54 1.65
H 1.43 1.16 3.59
H -2.96 -0.15 -2.12
H 2.78 0.01 3.82
H 0.71 -0.11 -2.22
C -1.89 -0.19 -2.30
C -1.14 0.06 -1.00
H -1.64 0.60 -3.02
N -1.24 -2.52 -3.32
C 0.96 0.26 1.19
H 2.33 0.04 -0.49
H 1.10 -0.58 3.69
C 1.81 0.17 3.36
C 1.28 0.10 -0.24

COC(=O)/C=C\[C@@H](O)CCl, C6H9ClO3

Vibrational wavenumbers, cm⁻¹: 40, 62, 101, 142, 155, 160, 204, 231, 301, 360, 387, 391, 433, 480, 605, 686, 755, 781, 841, 870, 916, 1011, 1035, 1048, 1057, 1120, 1186, 1196, 1218, 1228, 1265, 1276, 1291, 1374, 1392, 1452, 1468, 1483, 1497, 1508, 1699, 1768, 3067, 3068, 3100, 3150, 3174, 3182, 3184, 3210, 3802
Zero-point energy: 391 kJ/mol
Entropy at 298.15 K (vibrations below 60 cm^-1 counted as 60): 438.3 J/(mol K)
Rotational constants (GHz): 2.175, 0.531, 0.451

19
COC(=O)/C=C\[C@@H](O)CCl
H 1.98 -0.28 0.33
H -2.77 -3.02 -1.83
C -0.91 -0.85 -0.37
H -1.89 -0.43 1.53
O 0.96 2.86 0.97
H 1.74 3.24 0.56
O 0.03 -0.74 -1.13
H -1.76 -1.79 -2.64
H -0.52 1.43 2.19
C -1.85 -2.44 -1.78
H 2.32 0.70 1.80
C -1.08 -0.11 0.89
Cl 3.47 1.50 -0.09
H -0.99 -3.10 -1.75
C 0.82 1.54 0.49
H 0.62 1.53 -0.58
O -1.94 -1.68 -0.58
C 2.08 0.72 0.74
C -0.32 0.94 1.25